**Computed conformers (isolated molecules, atoms numbered as in the SMILES, hydrogens last, ±0.4 kJ/mol)**

OB(O)[C@H]1C[C@H]2[C@H]1CNC[C@H](C(F)(F)F)C[C@@H]2C(F)(F)F

conformer	shape	energy above the lowest (kJ/mol)
1	H22-O1-B2-O3 1°; O1-B2-O3-H23 -178°; O1-B2-C4-C5 172°; C10-C11-C12-F13 173°; C16-C17-C18-F19 177°	0.0
2	H22-O1-B2-O3 -1°; O1-B2-O3-H23 179°; O1-B2-C4-C5 -18°; C10-C11-C12-F13 173°; C16-C17-C18-F19 -62°	0.4
3	H22-O1-B2-O3 0°; O1-B2-O3-H23 0°; O1-B2-C4-C5 165°; C10-C11-C12-F13 53°; C16-C17-C18-F19 179°	11.2
4	H22-O1-B2-O3 -1°; O1-B2-O3-H23 0°; O1-B2-C4-C5 159°; C10-C11-C12-F13 174°; C16-C17-C18-F19 172°	18.9

OB(O)[C@H]1C[C@H]2[C@@H]1CNC[C@H](C(F)(F)F)C[C@@H]2C(F)(F)F

conformer	shape	energy above the lowest (kJ/mol)
1	H22-O1-B2-O3 180°; O1-B2-O3-H23 -1°; O1-B2-C4-C5 129°; C10-C11-C12-F13 60°; C16-C17-C18-F19 177°	0.0
2	H22-O1-B2-O3 -1°; O1-B2-O3-H23 1°; O1-B2-C4-C5 169°; C10-C11-C12-F13 177°; C16-C17-C18-F19 57°	8.3
3	H22-O1-B2-O3 -1°; O1-B2-O3-H23 1°; O1-B2-C4-C5 -71°; C10-C11-C12-F13 178°; C16-C17-C18-F19 56°	9.2
4	H22-O1-B2-O3 0°; O1-B2-O3-H23 -1°; O1-B2-C4-C5 -29°; C10-C11-C12-F13 -62°; C16-C17-C18-F19 58°	20.4

OB(O)[C@H]1C[C@H]2C[C@@H](Br)[C@]2(/N=N/c2cncnn2)C1

conformer	shape	energy above the lowest (kJ/mol)
1	H20-O1-B2-O3 9°; O1-B2-O3-H21 -179°; O1-B2-C4-C5 3°; C8-C10-N11-N12 -147°; N11-N12-C13-C14 -28°	0.0
2	H20-O1-B2-O3 15°; O1-B2-O3-H21 -6°; O1-B2-C4-C5 8°; C8-C10-N11-N12 -150°; N11-N12-C13-C14 -30°	1.1
3	H20-O1-B2-O3 180°; O1-B2-O3-H21 -5°; O1-B2-C4-C5 18°; C8-C10-N11-N12 -151°; N11-N12-C13-C14 -28°	4.8
4	H20-O1-B2-O3 18°; O1-B2-O3-H21 -5°; O1-B2-C4-C5 22°; C8-C10-N11-N12 18°; N11-N12-C13-C14 162°	35.0

OB(O)[C@H]1C[C@H]2C[C@@H](Br)[C@@]2(/N=N/c2cncnn2)C1

conformer	shape	energy above the lowest (kJ/mol)
1	H20-O1-B2-O3 0°; O1-B2-O3-H21 -172°; O1-B2-C4-C5 59°; C8-C10-N11-N12 15°; N11-N12-C13-C14 26°	0.0
2	H20-O1-B2-O3 -178°; O1-B2-O3-H21 -174°; O1-B2-C4-C5 60°; C8-C10-N11-N12 -130°; N11-N12-C13-C14 -27°	13.8
3	H20-O1-B2-O3 -5°; O1-B2-O3-H21 1°; O1-B2-C4-C5 -175°; C8-C10-N11-N12 17°; N11-N12-C13-C14 21°	14.7
4	H20-O1-B2-O3 0°; O1-B2-O3-H21 1°; O1-B2-C4-C5 151°; C8-C10-N11-N12 -129°; N11-N12-C13-C14 -25°	15.2
5	H20-O1-B2-O3 -4°; O1-B2-O3-H21 0°; O1-B2-C4-C5 -172°; C8-C10-N11-N12 23°; N11-N12-C13-C14 143°	19.2

OB(O)[C@H]1C[C@H]2C[C@H](/N=C\c3ccccc3)OCC[C@H]21

conformer	shape	energy above the lowest (kJ/mol)
1	H21-O1-B2-O3 0°; O1-B2-O3-H22 0°; O1-B2-C4-C5 -5°; C7-C8-N9-C10 142°; N9-C10-C11-C12 -144°	0.0
2	H21-O1-B2-O3 -13°; O1-B2-O3-H22 13°; O1-B2-C4-C5 -166°; C7-C8-N9-C10 -163°; N9-C10-C11-C12 -59°	7.4

OB(O)[C@H]1C[C@@H]2CCC[C@]21/N=N/c1ccc2cncnc2c1

conformer	shape	energy above the lowest (kJ/mol)
1	H23-O1-B2-O3 0°; O1-B2-O3-H24 -179°; O1-B2-C4-C5 6°; C9-C10-N11-N12 15°; N11-N12-C13-C14 1°	0.0
2	H23-O1-B2-O3 -180°; O1-B2-O3-H24 -1°; O1-B2-C4-C5 -179°; C9-C10-N11-N12 139°; N11-N12-C13-C14 158°	6.8
3	H23-O1-B2-O3 -178°; O1-B2-O3-H24 -180°; O1-B2-C4-C5 -152°; C9-C10-N11-N12 17°; N11-N12-C13-C14 -2°	8.9
4	H23-O1-B2-O3 -1°; O1-B2-O3-H24 0°; O1-B2-C4-C5 174°; C9-C10-N11-N12 16°; N11-N12-C13-C14 2°	13.3